Calculated geometry (gas phase, Å, at the energy minimum):

17
C4H7N3O3
O 0.9492 1.1921 1.5521
O -1.5118 0.6315 -2.5152
H -2.5531 1.3865 0.8142
H 2.6401 -0.6597 -0.5084
N 0.2095 -0.5374 0.2905
H 0.4557 -1.3616 -0.2322
O -1.0599 -1.4467 -2.0679
C 2.5985 -0.1610 0.4575
C 1.1982 0.2504 0.8293
H 3.2268 0.7233 0.4457
N -1.4908 -0.3413 -1.7946
C -1.1541 -0.3387 0.6076
H -1.0809 1.6685 -0.2501
H -1.5578 -0.9064 1.4344
N -2.1040 -0.2277 -0.5178
C -1.7441 0.9697 0.2362
H 2.9785 -0.8415 1.2186
SMILES: CC(=O)N[C@H]1CN1[N+](=O)[O-]